# Geometry, calculated (isolated molecules, Å, at the energy minimum)

## O=C(/C=C/CCO)OCc1ccco1, C10H12O4

26
C10H12O4
O -0.8758 0.2462 -2.1053
C -0.7234 0.2476 -0.9075
C -0.6786 1.4794 -0.0948
C -0.3859 1.5045 1.2085
C -0.3622 2.7465 2.0364
C -1.5230 2.7576 3.0275
O -2.7779 2.8413 2.3805
O -0.5843 -0.8723 -0.1715
C -0.5599 -2.0977 -0.9339
C 0.7788 -2.3708 -1.4988
C 1.3450 -2.1262 -2.7076
C 2.6912 -2.6027 -2.6240
C 2.8357 -3.0952 -1.3696
O 1.6826 -2.9651 -0.6656
H -0.8716 2.3871 -0.6508
H -0.1902 0.5653 1.7141
H -0.4288 3.6301 1.4018
H 0.5730 2.7967 2.5989
H -1.4719 1.8712 3.6682
H -1.4569 3.6359 3.6653
H -2.8416 2.1131 1.7577
H -1.2949 -2.0368 -1.7310
H -0.8363 -2.8678 -0.2201
H 0.8586 -1.6491 -3.5397
H 3.4449 -2.5819 -3.3902
H 3.6534 -3.5572 -0.8486

Rotational constants (GHz): 1.667, 0.267, 0.255

## O=C(/C=C\CCO)OCc1ccco1, C10H12O4

26
C10H12O4
O -0.8615 -0.4633 0.6965
C 0.3249 -0.6767 0.5732
C 1.4002 -0.2115 1.4686
C 1.2024 0.2345 2.7150
C -0.0978 0.3483 3.4436
C -0.7059 1.7466 3.3256
O -0.9483 2.1292 1.9905
O 0.8461 -1.3923 -0.4402
C -0.0858 -1.8745 -1.4301
C -0.1257 -0.9834 -2.6083
C 0.3581 -1.1079 -3.8705
C 0.0039 0.0970 -4.5567
C -0.6601 0.8568 -3.6525
O -0.7542 0.2151 -2.4599
H 2.3985 -0.2643 1.0597
H 2.0828 0.5620 3.2569
H -0.8154 -0.3775 3.0664
H 0.0669 0.1422 4.5027
H -0.0283 2.4908 3.7464
H -1.6296 1.7686 3.9122
H -1.1984 1.3398 1.4966
H 0.2885 -2.8480 -1.7306
H -1.0671 -1.9705 -0.9726
H 0.8999 -1.9518 -4.2594
H 0.2151 0.3595 -5.5775
H -1.1092 1.8314 -3.6955

Rotational constants (GHz): 1.529, 0.336, 0.298